## Bonds broken and formed (computed, isolated molecules, 298.15 K, bond dissociation enthalpies in kJ/mol, machine-learned potential, ±2 kJ/mol)

CCC(=O)C=CCOC(C)=O + chloromethane, CCl -> methyl acetate, COC(C)=O + CCC(=O)C=CCCl; broken O-C in CCC(=O)C=CCOC(C)=O 295.5, C-Cl in chloromethane, CCl 349.7; formed O-C in methyl acetate, COC(C)=O 364.8, C-Cl in CCC(=O)C=CCCl 276.8; ΔH 645.2 - 641.6 = 3.6 kJ/mol

CC(C)C[SiH2][N+](=O)[O-] + hydrogen chloride, Cl -> CC(C)C[SiH2]Cl + O=[NH+][O-]; broken Si-N in CC(C)C[SiH2][N+](=O)[O-] 287.8, Cl-H in hydrogen chloride, Cl 431.1; formed Si-Cl in CC(C)C[SiH2]Cl 472.7, N-H in O=[NH+][O-] 294.5; ΔH 718.9 - 767.2 = -48.3 kJ/mol